Calculated reaction energies (isolated molecules, 298.15 K, ±3 kJ/mol)

reaction	reaction enthalpy (kJ/mol)	ΔG (kJ/mol)	log10 K
CSc1cc(Br)no1 + Cl = CSc1cc(Cl)no1 + Br	4	5	-0.8
CSc1cc(Br)no1 + OO = CS(=O)c1cc(Br)no1 + O	-191	-185	32.4
CSc1cc(Br)no1 + ClCl = ClCSc1cc(Br)no1 + Cl	-106	-102	17.9
CSc1cc(Br)no1 + ClCl = CSc1onc(Br)c1Cl + Cl	-102	-100	17.5
CSc1cc(Br)no1 + O[N+](=O)[O-] = CSc1onc(Br)c1[N+](=O)[O-] + O	-99	-91	16.0